A relaxed molecule, computed positions (Å). Atoms in no particular order

C1: at (-1.821, 1.425, -1.858)
C2: at (0.556, -0.954, 2.260)
H3: at (-1.620, 3.413, -2.790)
C4: at (1.910, -0.888, 2.562)
S5: at (-3.549, -0.803, -0.563)
N6: at (-1.325, 0.671, -0.771)
O7: at (-1.057, 1.368, -3.061)
C8: at (1.089, -1.028, -0.093)
H9: at (3.170, -0.934, -0.581)
C10: at (0.141, -1.022, 0.931)
H11: at (3.907, -0.800, 1.779)
H12: at (-0.187, -0.949, 3.046)
H13: at (-1.784, -1.817, 1.138)
C14: at (2.855, -0.864, 1.543)
C15: at (2.441, -0.931, 0.217)
H16: at (2.225, -0.841, 3.594)
C17: at (-1.969, -0.400, -0.242)
N18: at (-1.239, -1.131, 0.643)
H19: at (0.767, -1.125, -1.121)
H20: at (-0.160, 2.859, -1.828)
H21: at (-2.890, 1.331, -1.975)
C22: at (-1.093, 2.597, -2.315)
H23: at (-0.364, 0.822, -0.512)

Bonds of each atom but hydrogen, with their lengths:
C1: N6 1.413, O7 1.426, H21 1.079, C22 1.453
C2: C4 1.389, C10 1.394, H12 1.082
C4: C2 1.389, C14 1.390, H16 1.080
S5: C17 1.662
N6: C1 1.413, C17 1.357, H23 1.007
O7: C1 1.426, C22 1.438
C8: C10 1.395, C15 1.390, H19 1.082
C10: C2 1.394, C8 1.395, N18 1.414
C14: C4 1.390, H11 1.080, C15 1.391
C15: C8 1.390, H9 1.081, C14 1.391
C17: S5 1.662, N6 1.357, N18 1.360
N18: C10 1.414, H13 1.006, C17 1.360
C22: C1 1.453, H3 1.081, O7 1.438, H20 1.085

Double bond: S5=C17
Aromatic bonds: C2:C4, C2:C10, C4:C14, C8:C10, C8:C15, C14:C15

SMILES: S=C(Nc1ccccc1)N[C@H]1CO1

Atoms in the order of the SMILES: S5, C17, N18, C10, C2, C4, C14, C15, C8, N6, C1, C22, O7